Reaction enthalpies from bond strengths, calculated (gas phase, 298.15 K, bond dissociation enthalpies in kcal/mol, ±0.6 kcal/mol)

CC(=O)NCNC(=O)C(N)C1CC1 + hydrogen sulfide, S -> CC(=O)NS + CNC(=O)C(N)C1CC1: ΔH 18.0 kcal/mol
  broken: N-C in CC(=O)NCNC(=O)C(N)C1CC1 92.7, S-H in hydrogen sulfide, S 90.9
  formed: N-S in CC(=O)NS 72.6, C-H in CNC(=O)C(N)C1CC1 93.0